**Reaction enthalpies from bond strengths (calculated, isolated molecules, 298.15 K, bond dissociation enthalpies in kJ/mol, from a machine-learned potential, ±2 kJ/mol)**

OCCc1ccc[nH]1 + ClCl (chlorine) → OCCc1cc(Cl)c[nH]1 + Cl (hydrogen chloride)
Broken: C-H in OCCc1ccc[nH]1 498.5, Cl-Cl in ClCl (chlorine) 242.0
Formed: C-Cl in OCCc1cc(Cl)c[nH]1 425.6, H-Cl in Cl (hydrogen chloride) 431.1
ΔH = 740.5 - 856.7 = -116.2 kJ/mol